Distorted molecules: calculated positions (Å) and forces (kJ/mol/Å, ±0.9); atoms in the order of the SMILES, hydrogens last

# OB(O)c1ncccc1Cc1ccccc1

Energy above the relaxed shape: 75.1 kJ/mol

atom,x (Å),y (Å),z (Å),Fx (kJ/mol/Å),Fy (kJ/mol/Å),Fz (kJ/mol/Å)
O1,3.742,0.603,1.577,206.3,-622.9,156.2
B2,2.458,0.705,1.341,-148.6,148.2,-53.4
O3,2.108,1.982,1.013,-110.1,54.1,-30.3
C4,1.414,-0.484,1.405,25.1,-9.5,4.9
N5,2.044,-1.649,1.699,15.3,22.1,-1.6
C6,1.337,-2.768,1.786,6.3,-13.7,3.1
C7,-0.039,-2.807,1.587,2.4,2.8,0.4
C8,-0.691,-1.624,1.293,3.3,0.9,-0.1
C9,0.030,-0.432,1.197,0.7,5.7,0.4
C10,-0.715,0.840,0.861,-0.8,0.2,-0.5
C11,-1.086,0.896,-0.603,-0.3,1.2,-0.2
C12,-0.127,1.233,-1.560,4.2,-0.7,1.0
C13,-0.454,1.259,-2.910,-5.4,-0.9,-0.7
C14,-1.747,0.949,-3.324,2.6,0.4,0.8
C15,-2.708,0.616,-2.378,-2.4,-0.3,-0.9
C16,-2.377,0.591,-1.026,1.2,-0.3,-1.5
H17,3.798,-0.535,1.805,2.4,420.5,-80.7
H18,2.876,2.558,1.031,-3.5,-10.6,1.6
H19,1.889,-3.670,2.024,-1.8,2.4,-0.8
H20,-0.577,-3.741,1.667,0.6,-0.6,0.1
H21,-1.761,-1.615,1.132,-0.6,0.4,-0.4
H22,-1.627,0.874,1.458,0.3,-1.0,-0.1
H23,-0.113,1.705,1.121,2.4,0.6,0.1
H24,0.875,1.484,-1.238,-1.2,0.4,0.8
H25,0.297,1.527,-3.640,1.2,0.1,-0.3
H26,-2.001,0.973,-4.374,-0.2,-0.3,-0.1
H27,-3.717,0.381,-2.690,1.9,0.3,0.7
H28,-3.134,0.342,-0.294,-1.4,-0.3,1.3

# O=C(/C=C\C1CCC1)Cc1ccccc1

Energy above the relaxed shape: 38.3 kJ/mol

atom,x (Å),y (Å),z (Å),Fx (kJ/mol/Å),Fy (kJ/mol/Å),Fz (kJ/mol/Å)
O1,1.502,0.984,0.568,50.1,93.8,-14.3
C2,0.931,-0.041,0.834,-81.5,-80.0,-12.7
C3,-0.564,-0.146,0.890,99.4,-212.3,10.9
C4,-1.387,0.873,1.008,-142.9,75.5,2.5
C5,-1.040,2.303,1.025,-76.6,129.6,-26.3
C6,-1.208,3.091,-0.353,36.8,-8.4,139.2
C7,-1.757,4.307,0.465,33.8,-87.8,-8.7
C8,-2.068,3.327,1.649,-68.2,-84.0,-252.2
C9,1.723,-1.324,1.036,-274.3,-122.6,77.2
C10,1.496,-2.239,-0.158,59.1,48.9,-60.8
C11,1.989,-1.823,-1.410,10.2,-89.9,-29.6
C12,1.838,-2.656,-2.531,7.2,133.7,-41.1
C13,1.101,-3.828,-2.426,51.0,-26.9,-130.5
C14,0.610,-4.241,-1.224,12.4,33.7,124.1
C15,0.833,-3.458,-0.090,-4.8,55.2,-32.3
H16,-0.984,-1.178,0.887,41.8,83.2,-4.5
H17,-2.467,0.635,1.037,53.9,20.7,2.6
H18,-0.051,2.494,1.406,31.8,-6.1,8.4
H19,-1.982,2.617,-0.926,-30.0,-13.0,-42.3
H20,-0.283,3.198,-0.921,-24.2,5.0,-3.6
H21,-2.592,4.834,0.004,15.3,14.8,20.6
H22,-0.922,4.971,0.704,-31.6,9.1,2.5
H23,-1.939,3.678,2.624,31.3,39.8,146.6
H24,-3.105,2.922,1.527,74.2,30.5,16.6
H25,2.724,-1.042,1.145,146.4,16.6,27.0
H26,1.297,-1.839,1.964,81.2,60.1,-100.5
H27,2.550,-0.908,-1.522,-6.0,16.3,15.3
H28,2.224,-2.289,-3.516,-35.6,-57.1,99.8
H29,0.966,-4.450,-3.303,-3.0,7.0,2.3
H30,0.099,-5.170,-1.102,-30.6,-40.0,-12.5
H31,0.430,-3.739,0.847,-26.7,-45.3,76.2